## Computed bond dissociation enthalpy by substituent (gas phase, 298.15 K, from a machine-learned potential, ±3 kJ/mol)

substituent: molecule; product; bond dissociation enthalpy (kJ/mol)
acetoxy: CC(=O)Oc1ccc2cccc(C3CC3)c2c1; CC(=O)Oc1ccc2c[c]cc(C3CC3)c2c1 + [H]; 472
H: 1-cyclopropylnaphthalene (c1ccc2c(C3CC3)cccc2c1); [c]1cc(C2CC2)c2ccccc2c1 + [H]; 471
methoxy: COc1ccc2cccc(C3CC3)c2c1; COc1ccc2c[c]cc(C3CC3)c2c1 + [H]; 472
aminomethyl: NCc1ccc2cccc(C3CC3)c2c1; NCc1ccc2c[c]cc(C3CC3)c2c1 + [H]; 471
bromo: Brc1ccc2cccc(C3CC3)c2c1; Brc1ccc2c[c]cc(C3CC3)c2c1 + [H]; 472
acetyl: CC(=O)c1ccc2cccc(C3CC3)c2c1; CC(=O)c1ccc2c[c]cc(C3CC3)c2c1 + [H]; 471
chloro: Clc1ccc2cccc(C3CC3)c2c1; Clc1ccc2c[c]cc(C3CC3)c2c1 + [H]; 472
amino: Nc1ccc2cccc(C3CC3)c2c1; Nc1ccc2c[c]cc(C3CC3)c2c1 + [H]; 472